Conformers (computed, isolated molecules, atoms numbered as in the SMILES, hydrogens last, from a machine-learned potential, ±0.1 kcal/mol)

CN[C@@H]1CCC[C@@](NC(C)=O)([C@](C)(C=O)C2CC2)C1:

conformer: shape | ΔE (kcal/mol)
- 1: C1-N2-C3-C4 -157°; C6-C7-N8-C9 54°; C7-N8-C9-C10 -166°; C6-C7-C12-C13 -157°; C7-C12-C14-O15 -47°; N2 on C3 axial; N8 on C7 axial; C12 on C7 equatorial; hydrogen bond N8-H···N2 1.93 Å | 0.00
- 2: C1-N2-C3-C4 -77°; C6-C7-N8-C9 37°; C7-N8-C9-C10 175°; C6-C7-C12-C13 -75°; C7-C12-C14-O15 86°; N2 on C3 axial; N8 on C7 axial; C12 on C7 equatorial | 0.42
- 3: C1-N2-C3-C4 -160°; C6-C7-N8-C9 -163°; C7-N8-C9-C10 -176°; C6-C7-C12-C13 41°; C7-C12-C14-O15 88°; N2 on C3 axial; N8 on C7 axial; C12 on C7 equatorial | 1.76
- 4: C1-N2-C3-C4 -176°; C6-C7-N8-C9 36°; C7-N8-C9-C10 172°; C6-C7-C12-C13 -74°; C7-C12-C14-O15 76°; N2 on C3 axial; N8 on C7 axial; C12 on C7 equatorial | 2.69
- 5: C1-N2-C3-C4 -170°; C6-C7-N8-C9 45°; C7-N8-C9-C10 178°; C6-C7-C12-C13 45°; C7-C12-C14-O15 -110° | 4.39

CN[C@@H]1CCC[C@](NC(C)=O)([C@](C)(C=O)C2CC2)C1:

- 1: C1-N2-C3-C4 -70°; C6-C7-N8-C9 -32°; C7-N8-C9-C10 -177°; C6-C7-C12-C13 -68°; C7-C12-C14-O15 -1°; N2 on C3 equatorial; N8 on C7 axial; C12 on C7 equatorial; hydrogen bond N8-H···O15 2.19 Å | 0.00
- 2: C1-N2-C3-C4 -172°; C6-C7-N8-C9 153°; C7-N8-C9-C10 179°; C6-C7-C12-C13 70°; C7-C12-C14-O15 140°; N2 on C3 equatorial; N8 on C7 axial; C12 on C7 equatorial | 1.75
- 3: C1-N2-C3-C4 55°; C6-C7-N8-C9 -37°; C7-N8-C9-C10 178°; C6-C7-C12-C13 -49°; C7-C12-C14-O15 139°; N2 on C3 equatorial; N8 on C7 axial; C12 on C7 equatorial | 3.19
- 4: C1-N2-C3-C4 55°; C6-C7-N8-C9 155°; C7-N8-C9-C10 -177°; C6-C7-C12-C13 71°; C7-C12-C14-O15 137°; N2 on C3 equatorial; N8 on C7 axial; C12 on C7 equatorial | 4.40
- 5: C1-N2-C3-C4 59°; C6-C7-N8-C9 152°; C7-N8-C9-C10 -174°; C6-C7-C12-C13 -168°; C7-C12-C14-O15 148°; N2 on C3 equatorial; N8 on C7 axial; C12 on C7 equatorial | 5.22

CN[C@@H]1CCC[C@@H](NCC2CC2)C[C@@H]1C(=O)OC:

- 1: C1-N2-C3-C4 -154°; C6-C7-N8-C9 -173°; C7-N8-C9-C10 174°; N8-C9-C10-C11 80°; C13-C14-C15-O16 -6° | 0.00
- 2: C1-N2-C3-C4 -63°; C6-C7-N8-C9 -73°; C7-N8-C9-C10 -169°; N8-C9-C10-C11 84°; C13-C14-C15-O16 162° | 1.59
- 3: C1-N2-C3-C4 -176°; C6-C7-N8-C9 -79°; C7-N8-C9-C10 -175°; N8-C9-C10-C11 -152°; C13-C14-C15-O16 175°; hydrogen bond N2-H···O16 2.27 Å | 2.73
- 4: C1-N2-C3-C4 -168°; C6-C7-N8-C9 68°; C7-N8-C9-C10 -179°; N8-C9-C10-C11 -154°; C13-C14-C15-O16 -51° | 3.10
- 5: C1-N2-C3-C4 -77°; C6-C7-N8-C9 -63°; C7-N8-C9-C10 -59°; N8-C9-C10-C11 -78°; C13-C14-C15-O16 -44° | 3.46

CN[C@@H]1CCC[C@@H](NCC2CC2)C[C@H]1C(=O)OC:

- 1: C1-N2-C3-C4 -73°; C6-C7-N8-C9 -68°; C7-N8-C9-C10 -167°; N8-C9-C10-C11 82°; C13-C14-C15-O16 85° | 0.00
- 2: C1-N2-C3-C4 55°; C6-C7-N8-C9 -81°; C7-N8-C9-C10 -173°; N8-C9-C10-C11 83°; C13-C14-C15-O16 48° | 1.12
- 3: C1-N2-C3-C4 -70°; C6-C7-N8-C9 -59°; C7-N8-C9-C10 -56°; N8-C9-C10-C11 -148°; C13-C14-C15-O16 103° | 1.31
- 4: C1-N2-C3-C4 -57°; C6-C7-N8-C9 -97°; C7-N8-C9-C10 74°; N8-C9-C10-C11 -162°; C13-C14-C15-O16 93°; hydrogen bond N2-H···O16 2.20 Å | 1.64
- 5: C1-N2-C3-C4 -58°; C6-C7-N8-C9 -69°; C7-N8-C9-C10 176°; N8-C9-C10-C11 151°; C13-C14-C15-O16 93°; hydrogen bond N2-H···O16 2.19 Å | 1.76

CN[C@@H]1CCC[C@H](NCC2CC2)C[C@@H]1C(=O)OC:

- 1: C1-N2-C3-C4 -68°; C6-C7-N8-C9 65°; C7-N8-C9-C10 173°; N8-C9-C10-C11 82°; C13-C14-C15-O16 -112° | 0.00
- 2: C1-N2-C3-C4 -77°; C6-C7-N8-C9 70°; C7-N8-C9-C10 -178°; N8-C9-C10-C11 156°; C13-C14-C15-O16 -44° | 1.11
- 3: C1-N2-C3-C4 -77°; C6-C7-N8-C9 64°; C7-N8-C9-C10 67°; N8-C9-C10-C11 -94°; C13-C14-C15-O16 -44° | 1.40
- 4: C1-N2-C3-C4 -63°; C6-C7-N8-C9 58°; C7-N8-C9-C10 177°; N8-C9-C10-C11 86°; C13-C14-C15-O16 -99°; hydrogen bond N2-H···O16 2.06 Å | 1.48
- 5: C1-N2-C3-C4 -68°; C6-C7-N8-C9 163°; C7-N8-C9-C10 -70°; N8-C9-C10-C11 96°; C13-C14-C15-O16 26°; hydrogen bond N8-H···O16 2.18 Å | 2.12

CN[C@@H]1CCC[C@@H](OC(=O)c2ncc(Br)[nH]2)C1:

- 1: C1-N2-C3-C4 -174°; C6-C7-O8-C9 -159°; C7-O8-C9-O10 1°; O8-C9-C11-N12 2°; N2 on C3 axial; O8 on C7 equatorial | 0.00
- 2: C1-N2-C3-C4 -72°; C6-C7-O8-C9 -82°; C7-O8-C9-O10 -1°; O8-C9-C11-N12 -1°; N2 on C3 equatorial; O8 on C7 axial | 0.24
- 3: C1-N2-C3-C4 -172°; C6-C7-O8-C9 -156°; C7-O8-C9-O10 1°; O8-C9-C11-N12 1°; N2 on C3 equatorial; O8 on C7 axial | 0.87
- 4: C1-N2-C3-C4 -176°; C6-C7-O8-C9 -159°; C7-O8-C9-O10 0°; O8-C9-C11-N12 -179°; N2 on C3 axial; O8 on C7 equatorial | 1.60